Calculated reaction enthalpies from bond strengths (isolated molecules, 298.15 K, bond dissociation enthalpies in kcal/mol, ±0.5 kcal/mol)

CS(=O)(=O)N1CC1Cl + OO → CS(=O)(=O)O + ON1CC1Cl; broken S-N in CS(=O)(=O)N1CC1Cl 69.6, O-O in OO 50.1; formed S-O in CS(=O)(=O)O 90.4, N-O in ON1CC1Cl 61.1; ΔH 119.7 - 151.5 = -31.8 kcal/mol

CC=NCC=O + Cl → CC=NC(Cl)C=O + [H][H]; broken C-H in CC=NCC=O 80.4, Cl-H in Cl 103.0; formed C-Cl in CC=NC(Cl)C=O 64.4, H-H in [H][H] 104.1; ΔH 183.4 - 168.5 = 14.9 kcal/mol

Cc1nccn1C=O + [H][H] → Cc1ncc[nH]1 + C=O; broken N-C in Cc1nccn1C=O 81.0, H-H in [H][H] 104.1; formed N-H in Cc1ncc[nH]1 93.1, C-H in C=O 88.1; ΔH 185.1 - 181.2 = 3.9 kcal/mol